# Computed electron affinities of radicals (gas phase, 298.15 K, from a machine-learned potential, ±0.6 kcal/mol)

radical                      anion                         electron affinity (kcal/mol)
COC(C)(C)CC[NH]              COC(C)(C)CC[NH-]              20.5
COc1ccc(C(O)([CH]C#N)OC)cc1  COc1ccc(C(O)([CH-]C#N)OC)cc1  46.2
CSC1COC([S])C1               CSC1COC([S-])C1               56.5
COc1ccc(C([O])(CC#N)OC)cc1   COc1ccc(C([O-])(CC#N)OC)cc1   75.5
[C]#CCOc1cccc(N(C)C)c1       [C-]#CCOc1cccc(N(C)C)c1       77.9